**Isomers of C9H9N7O2 (calculated, gas phase, 298.15 K, ±1.2 kJ/mol)**

isomer: relative enthalpy (kJ/mol)
- NC(=O)c1nnc(/C=C(/CO)c2cncnn2)[nH]1: 4.2
- NC(=O)c1nnc(/C=C(\CO)c2cncnn2)[nH]1: 0.0